## Geometry and vibrations, calculated (gas phase, Å, at the energy minimum)

### CC(=O)OC1=C[C@H]2CC[C@@H]1C2, C9H12O2

23
CC(=O)OC1=C[C@H]2CC[C@@H]1C2 C9H12O2
H 0.2042 -0.9018 2.0299
H 1.2412 2.3991 -0.4473
H -1.8726 0.7665 -0.9063
C 1.1438 0.4531 0.5721
O -1.6050 -1.1658 -2.2217
C -0.6717 1.1339 2.0323
C 0.5175 0.1380 1.9590
C -0.9283 0.8584 -0.4028
C -0.0493 -2.9800 -2.5133
H -0.5442 1.8349 2.8572
C -0.5578 -1.6846 -1.9560
H 1.4290 2.4998 1.3308
O 0.3558 -1.1686 -1.0905
H -1.6303 0.6352 2.1569
H 2.1439 0.0599 0.4145
C -0.5821 1.8756 0.6700
C 0.9433 1.9724 0.5084
H -0.7731 -3.3760 -3.2159
H -1.1424 2.8050 0.6250
C 0.1177 0.0225 -0.4435
H 0.9062 -2.8177 -3.0071
H 1.2410 0.3275 2.7512
H 0.1132 -3.6875 -1.7030

Harmonic vibrations (cm^-1): 44, 60, 85, 168, 210, 247, 322, 369, 426, 480, 556, 588, 617, 686, 769, 788, 824, 838, 865, 880, 895, 924, 944, 968, 972, 979, 1033, 1046, 1060, 1070, 1134, 1146, 1173, 1199, 1234, 1244, 1255, 1263, 1287, 1313, 1318, 1336, 1375, 1409, 1481, 1488, 1494, 1494, 1518, 1655, 1817, 3054, 3056, 3067, 3067, 3106, 3120, 3123, 3125, 3131, 3142, 3183, 3280
Zero-point energy: 513 kJ/mol
Entropy at 298.15 K (vibrations below 60 cm^-1 counted as 60): 411.2 J/(mol K)
Rotational constants (GHz): 2.686, 0.704, 0.654

### COC(=O)C1=C[C@H]2CC[C@@H]1C2, C9H12O2

23
COC(=O)C1=C[C@H]2CC[C@@H]1C2 C9H12O2
H 2.0634 3.4089 1.2482
C 0.2406 1.6092 0.6672
H -2.1951 -2.2695 -0.3125
C -0.4890 -1.4073 -1.4110
H 0.9240 -1.4618 1.4682
H 0.1437 -3.3567 -0.6567
H -2.4893 -0.6182 -0.9341
O 0.0888 1.8199 1.8479
H 1.8035 4.2401 -0.3111
C 0.4089 -2.3098 -0.5138
C -1.7439 -1.3001 -0.5283
H 1.4639 -2.1942 -0.7536
C 1.3402 3.6547 0.4748
H -0.6165 -1.7671 -2.4277
H 0.7016 0.4968 -1.9737
C 0.0603 -1.8332 0.9209
C 0.0689 -0.0132 -1.2631
H -0.3870 -2.6387 1.5022
C -0.9838 -0.7116 0.6699
C -0.2285 0.4008 -0.0197
O 0.8656 2.4653 -0.1614
H -1.5544 -0.4142 1.5433
H 0.5141 4.1999 0.9240

Harmonic vibrations (cm^-1): 54, 82, 138, 156, 178, 250, 313, 347, 422, 483, 489, 532, 698, 768, 788, 802, 825, 865, 873, 883, 901, 937, 960, 970, 975, 996, 1046, 1059, 1121, 1147, 1148, 1186, 1197, 1199, 1224, 1243, 1252, 1287, 1303, 1318, 1319, 1337, 1393, 1480, 1494, 1496, 1496, 1509, 1519, 1641, 1768, 3056, 3059, 3063, 3070, 3108, 3119, 3126, 3128, 3144, 3146, 3176, 3222
Zero-point energy: 516 kJ/mol
Entropy at 298.15 K (vibrations below 60 cm^-1 counted as 60): 406.6 J/(mol K)
Rotational constants (GHz): 2.635, 0.719, 0.662

### COCC1=C[C@H]2CC[C@@H]1C2, C9H14O

24
COCC1=C[C@H]2CC[C@@H]1C2 C9H14O
C 0.3979 -3.0231 -1.0734
H 1.5125 2.5870 0.1713
H -0.6637 3.3021 0.6353
H -0.7833 2.1581 1.9705
H -2.4130 1.6822 -0.1300
H -0.2817 -3.6777 -0.5180
H -0.1979 -2.2755 -1.6032
O 1.3392 -2.4257 -0.2097
H 1.5288 -1.3932 1.4939
C 0.0112 -0.4668 0.3238
C 0.7176 -1.6805 0.8227
H -0.8829 0.5357 -1.9661
C -0.5247 2.2589 0.9184
C -1.3950 1.3342 0.0208
C -1.2395 -0.0601 0.5857
C 0.9190 1.7832 0.6060
C -0.4940 1.2273 -1.2200
H 1.5792 0.3653 -0.9974
H 0.0185 -2.3150 1.3804
H 0.9569 -3.6146 -1.7925
C 0.6944 0.6524 -0.4363
H 1.4436 1.4192 1.4880
H -0.2782 2.1947 -1.6766
H -1.9647 -0.5683 1.2065

Harmonic vibrations (cm^-1): 46, 80, 131, 194, 214, 254, 386, 410, 453, 477, 569, 648, 738, 791, 824, 833, 856, 885, 896, 939, 949, 958, 969, 977, 1024, 1046, 1059, 1124, 1140, 1149, 1172, 1185, 1197, 1217, 1242, 1245, 1258, 1286, 1310, 1312, 1320, 1335, 1377, 1388, 1475, 1488, 1492, 1494, 1498, 1517, 1518, 1669, 2994, 2998, 3049, 3054, 3057, 3065, 3071, 3100, 3112, 3119, 3121, 3127, 3140, 3194
Zero-point energy: 564 kJ/mol
Entropy at 298.15 K (vibrations below 60 cm^-1 counted as 60): 394.8 J/(mol K)
Rotational constants (GHz): 2.908, 0.888, 0.858